## Reaction energies, calculated (gas phase, 298.15 K, from a machine-learned potential, ±4 kJ/mol)

reaction: type, ΔH (kJ/mol), Gibbs energy of reaction (kJ/mol)
CN(C)COc1cc(NOC(F)F)c(F)[nH]1 + ClCl (chlorine) = CN(C)COc1[nH]c(F)c(NOC(F)F)c1Cl + Cl (hydrogen chloride): chlorination of the aromatic ring, -108.9, -107.4
CN(C)COc1cc(NOC(F)F)c(F)[nH]1 + ClCl (chlorine) = CN(CCl)COc1cc(NOC(F)F)c(F)[nH]1 + Cl (hydrogen chloride): chlorination of a saturated carbon, -133.9, -130.8
CN(C)COc1cc(NOC(F)F)c(F)[nH]1 + O[N+](=O)[O-] (nitric acid) = CN(C)COc1[nH]c(F)c(NOC(F)F)c1[N+](=O)[O-] + O (water): nitration of the aromatic ring with nitric acid, -121.5, -115.9
CN(C)COc1cc(NOC(F)F)c(F)[nH]1 + ClCl (chlorine) = CN(C)COc1cc(NOC(F)(F)Cl)c(F)[nH]1 + Cl (hydrogen chloride): chlorination of a saturated carbon, -113.2, -108.7
CN(C)C[Si](C)(C)C1CCCCNC1 + ClCl (chlorine) = CN(C)C[Si](C)(CCl)C1CCCCNC1 + Cl (hydrogen chloride): chlorination of a saturated carbon, -106.7, -103.5
CN(C)C[Si](C)(C)C1CCCCNC1 + ClCl (chlorine) = CN(C)C(Cl)[Si](C)(C)C1CCCCNC1 + Cl (hydrogen chloride): chlorination of a saturated carbon, -152.7, -149.6